Computed forces (±9 meV/Å), one bond to hydrogen stretched or pressed. Atoms in the order of the SMILES, hydrogens last

molecule,bond,relaxed length (Å),length (Å),"force on H, away from its neighbour (meV/Å)",energy above the relaxed shape (meV)
Fc1ccc(C2=CC2)cc1,C3–H11,1.080,0.993,3925,155
C[Si](C)(C)C=C=CC(N)=O,C1–H12,1.091,0.961,6310,361